Conformers of O=C(Cc1cnccn1)[C@]12CCS[C@@H]1CCCC[C@H]2OC(F)(F)F, computed (gas phase, atoms numbered as in the SMILES, hydrogens last, ±0.4 kJ/mol)

| conformer | shape | ΔE (kJ/mol) |
| --- | --- | --- |
| 1 | O1-C2-C3-C4 76°; C2-C3-C4-C5 -70°; O1-C2-C10-C11 115°; C18-C19-O20-C21 -104°; C19-O20-C21-F22 58° | 0.0 |
| 2 | O1-C2-C3-C4 64°; C2-C3-C4-C5 -72°; O1-C2-C10-C11 113°; C18-C19-O20-C21 -103°; C19-O20-C21-F22 58° | 1.1 |
| 3 | O1-C2-C3-C4 -66°; C2-C3-C4-C5 71°; O1-C2-C10-C11 112°; C18-C19-O20-C21 -102°; C19-O20-C21-F22 59° | 1.1 |
| 4 | O1-C2-C3-C4 -8°; C2-C3-C4-C5 -86°; O1-C2-C10-C11 -116°; C18-C19-O20-C21 -104°; C19-O20-C21-F22 58° | 9.6 |
| 5 | O1-C2-C3-C4 20°; C2-C3-C4-C5 -68°; O1-C2-C10-C11 -172°; C18-C19-O20-C21 -139°; C19-O20-C21-F22 -60° | 11.3 |